**Enthalpies of isomers (computed, gas phase, 298.15 K)**

**C6H10N2O (±0.19 kcal/mol)**

isomer: ΔH relative to the lowest isomer listed (kcal/mol)
N#CC[C@H](CN)[C@H]1CO1: 0.0
N#CC[C@H](CN)[C@@H]1CO1: 0.1

**C15H21N3 (±0.8 kcal/mol)**

CC(C)(C)n1cnnc1CCCc1ccccc1: 0.0
C(=N\c1ccccc1)/N1CNC[C@H]2CCCC[C@H]21: 3.2
C(=N\[C@]12CCCC[C@@H]1NCCC2)/c1ccncc1: 3.4
CC(C)(CCCCc1ccccc1)n1ccnn1: 13.5
c1ccc2c(c1)CC[C@H]2/N=N/[C@H]1CCCCNC1: 29.0
C#Cc1cccc2c1N[C@H](CN)N[C@H]2C(C)(C)C: 30.2
CC(C)(C)[C@H]1CCN[C@@H](C#Cc2cnccn2)C1: 42.0

**C11H17ClF3N3S (±0.3 kcal/mol)**

FC(F)(F)[C@H]1CCCC[C@@H]1/N=N/[C@H]1CNCS[C@@H]1Cl: 0.0
FC(F)(F)[C@H]1CCCC[C@H]1/N=N/[C@@H]1CNCS[C@@H]1Cl: 0.2
FC(F)(F)[C@H]1CCCC[C@H]1/N=N/[C@H]1CNCS[C@@H]1Cl: 2.3

**C7H14BNO3 (±0.2 kcal/mol)**

C=C[C@H](N/C=C\COC)B(O)O: 0.0
C=C[C@H](N/C=C/COC)B(O)O: 0.7

**C18H28N2 (±0.9 kcal/mol)**

Nc1ccccc1CCC[C@H]1CC[C@@H]2NCCC[C@H]2C1: 0.0
CC(C)[C@H]1[C@H](CCc2cnccn2)CC[C@H]2CCC[C@@H]21: 12.4

**C13H19N (±0.2 kcal/mol)**

CC(C)[C@H]1CC[C@@H]1c1ccc(N)cc1: 0.0
CC(C)[C@H]1CC[C@H]1c1ccc(N)cc1: 2.2

**C14H18N4O4S (±0.3 kcal/mol)**

CO[C@]1([N+](=O)[O-])CCN(/C=C/S)[C@H](/C=N/c2cccnc2O)C1: 0.0
CO[C@]1([N+](=O)[O-])CCN(/C=C/S)[C@H](/C=N\c2cccnc2O)C1: 2.0
CO[C@]1([N+](=O)[O-])CCN(/C=C/S)[C@@H](/C=N/c2cccnc2O)C1: 2.6
CO[C@]1([N+](=O)[O-])CCN(/C=C/S)[C@@H](/C=N\c2cccnc2O)C1: 2.7

**C9H14O4 (±0.2 kcal/mol)**

COC(=O)[C@H]1CCC[C@H](C(C)=O)O1: 0.0
COC(=O)[C@H]1CCC[C@@H](C(C)=O)O1: 0.3